**Calculated bond dissociation enthalpy by substituent (gas phase, 298.15 K, from a machine-learned potential, ±2 kJ/mol)**

substituent: molecule; product; bond dissociation enthalpy (kJ/mol)
cyano: N#CCNC(=O)C(N)Br; N#CC[NH] + NC(Br)[C]=O; 406
aminomethyl: NCCNC(=O)C(N)Br; [NH]CCN + NC(Br)[C]=O; 424
methoxy: COCNC(=O)C(N)Br; COC[NH] + NC(Br)[C]=O; 423
dimethylamino: CN(C)CNC(=O)C(N)Br; CN(C)C[NH] + NC(Br)[C]=O; 422
4-(trifluoromethyl)phenyl: NC(Br)C(=O)NCc1ccc(C(F)(F)F)cc1; NC(Br)[C]=O + [NH]Cc1ccc(C(F)(F)F)cc1; 421
methylsulfonyl: CS(=O)(=O)CNC(=O)C(N)Br; CS(=O)(=O)C[NH] + NC(Br)[C]=O; 425
bromo: NC(Br)C(=O)NCBr; NC(Br)[C]=O + [NH]CBr; 413
chloro: NC(Br)C(=O)NCCl; NC(Br)[C]=O + [NH]CCl; 412
methoxycarbonyl: COC(=O)CNC(=O)C(N)Br; COC(=O)C[NH] + NC(Br)[C]=O; 420
H: CNC(=O)C(N)Br; C[NH] + NC(Br)[C]=O; 419
phenyl: NC(Br)C(=O)NCc1ccccc1; NC(Br)[C]=O + [NH]Cc1ccccc1; 423
trifluoromethyl: NC(Br)C(=O)NCC(F)(F)F; NC(Br)[C]=O + [NH]CC(F)(F)F; 419